## Calculated reaction enthalpies from bond strengths (gas phase, 298.15 K, bond dissociation enthalpies in kcal/mol, machine-learned potential, ±0.5 kcal/mol)

O=Cc1csc(Br)n1 + O -> Oc1csc(Br)n1 + C=O: ΔH 15.4 kcal/mol
  broken: C-C in O=Cc1csc(Br)n1 100.4, O-H in O 118.6
  formed: C-O in Oc1csc(Br)n1 115.5, C-H in C=O 88.1

CC(=O)OC(CO)CO + ClCl -> OCCl + CC(=O)OC(Cl)CO: ΔH -22.1 kcal/mol
  broken: C-C in CC(=O)OC(CO)CO 87.6, Cl-Cl in ClCl 57.8
  formed: C-Cl in OCCl 83.2, C-Cl in CC(=O)OC(Cl)CO 84.3